# Conformers, calculated (isolated molecules, atoms numbered as in the SMILES, hydrogens last, ±0.004 eV)

## CC(=O)NCCCc1ccc(F)cc1

conformer	shape	energy above the lowest (eV)
1	C1-C2-N4-C5 -180°; C2-N4-C5-C6 -110°; N4-C5-C6-C7 71°; C5-C6-C7-C8 76°; C6-C7-C8-C9 85°	0.000
2	C1-C2-N4-C5 172°; C2-N4-C5-C6 -74°; N4-C5-C6-C7 -72°; C5-C6-C7-C8 63°; C6-C7-C8-C9 -113°	0.014
3	C1-C2-N4-C5 177°; C2-N4-C5-C6 -78°; N4-C5-C6-C7 177°; C5-C6-C7-C8 63°; C6-C7-C8-C9 72°	0.041
4	C1-C2-N4-C5 -179°; C2-N4-C5-C6 -99°; N4-C5-C6-C7 63°; C5-C6-C7-C8 179°; C6-C7-C8-C9 -88°	0.049
5	C1-C2-N4-C5 -176°; C2-N4-C5-C6 80°; N4-C5-C6-C7 -176°; C5-C6-C7-C8 -180°; C6-C7-C8-C9 -84°	0.052

## CS(=O)(=O)CNC(=O)CC=O

conformer	shape	energy above the lowest (eV)
1	C1-S2-C5-N6 70°; S2-C5-N6-C7 -95°; C5-N6-C7-O8 -1°; N6-C7-C9-C10 -8°; C7-C9-C10-O11 5°; hydrogen bond N6-H···O11 1.93 Å	0.000
2	C1-S2-C5-N6 69°; S2-C5-N6-C7 -104°; C5-N6-C7-O8 -9°; N6-C7-C9-C10 -90°; C7-C9-C10-O11 7°	0.021
3	C1-S2-C5-N6 72°; S2-C5-N6-C7 -97°; C5-N6-C7-O8 -5°; N6-C7-C9-C10 125°; C7-C9-C10-O11 -138°	0.063
4	C1-S2-C5-N6 68°; S2-C5-N6-C7 -101°; C5-N6-C7-O8 -4°; N6-C7-C9-C10 -128°; C7-C9-C10-O11 130°	0.065